Proton affinities (computed, gas phase, 298.15 K, from a machine-learned potential, ±0.5 kcal/mol):

**C=CC(O)OCC=Cc1ccc(N)cc1**

ion formed: atom; proton affinity (kcal/mol)
C=CC(O)OCC=Cc1ccc([NH3+])cc1: N; 211.9
C=CC(O)[OH+]CC=Cc1ccc(N)cc1: O; 207.3

**CC(C=O)O[N+](=O)[O-]**

CC(C=[OH+])O[N+](=O)[O-]: O; 180.5